Bonds broken and formed, computed (isolated molecules, 298.15 K, bond dissociation enthalpies in kcal/mol, ±0.5 kcal/mol)

Cc1cccnc1N(C)C + hydrogen ([H][H]) → 2-dimethylaminopyridine (CN(C)c1ccccn1) + methane (C); broken C-C in Cc1cccnc1N(C)C 98.9, H-H in hydrogen ([H][H]) 104.1; formed C-H in 2-dimethylaminopyridine (CN(C)c1ccccn1) 111.1, C-H in methane (C) 104.7; ΔH 203.0 - 215.8 = -12.8 kcal/mol

N#CNC(=O)NCF + methane (C) → CNC(=O)NC#N + fluoromethane (CF); broken N-C in N#CNC(=O)NCF 101.8, C-H in methane (C) 104.7; formed N-C in CNC(=O)NC#N 96.4, C-H in fluoromethane (CF) 101.0; ΔH 206.5 - 197.4 = 9.1 kcal/mol